A molecule relaxed and distorted, computed positions (bohr). Atoms in the order of the SMILES, hydrogens last

N#C[C@H]1C[C@@H]1c1ccc([N+](=O)[O-])cc1

0.0211 hartree higher:
atom x y z
N1 7.159 -6.113 1.324
C2 5.275 -5.169 0.853
C3 2.670 -4.248 0.308
C4 0.644 -4.644 2.195
C5 1.831 -2.154 1.926
C6 0.339 -0.035 0.653
C7 -2.116 0.562 1.435
C8 -3.529 2.508 0.416
C9 -2.376 3.830 -1.482
N10 -3.793 5.929 -2.743
O11 -2.755 7.151 -4.386
O12 -5.973 6.389 -1.930
C13 -0.025 3.383 -2.439
C14 1.440 1.323 -1.225
H15 2.155 -4.270 -1.611
H16 1.141 -5.673 3.840
H17 -1.144 -4.984 1.378
H18 3.016 -1.520 3.393
H19 -2.932 -0.515 3.052
H20 -5.344 2.998 1.025
H21 0.841 4.444 -3.916
H22 3.292 0.969 -1.934

Relaxed:
atom x y z
N1 7.222 -6.027 1.298
C2 5.235 -5.244 0.830
C3 2.763 -4.246 0.297
C4 0.667 -4.675 2.193
C5 1.782 -2.097 1.906
C6 0.317 -0.032 0.674
C7 -2.117 0.549 1.504
C8 -3.477 2.504 0.409
C9 -2.363 3.863 -1.532
N10 -3.795 5.927 -2.715
O11 -2.766 7.102 -4.412
O12 -5.924 6.337 -1.925
C13 0.049 3.336 -2.407
C14 1.383 1.378 -1.286
H15 2.245 -4.239 -1.677
H16 1.129 -5.750 3.862
H17 -1.188 -4.999 1.409
H18 3.051 -1.503 3.397
H19 -2.950 -0.539 3.019
H20 -5.363 2.979 1.021
H21 0.836 4.441 -3.927
H22 3.266 0.930 -1.939